Bond strengths (calculated, gas phase, 298.15 K, machine-learned potential, ±0.5 kcal/mol)

**C=Cc1cccc(P(C)(C)=O)c1**

bond,radicals formed,bond dissociation enthalpy (kcal/mol)
C-C,[CH]=C (vinyl radical) + CP(C)(=O)c1c[c]ccc1,116.1
C-H,C=Cc1c[c]cc(P(C)(C)=O)c1 + [H] (hydrogen atom),112.7
C-H,C=Cc1[c]ccc(P(C)(C)=O)c1 + [H] (hydrogen atom),112.4
C-H,C=Cc1cc[c]c(P(C)(C)=O)c1 + [H] (hydrogen atom),111.8
C-H,C=Cc1[c]c(P(C)(C)=O)ccc1 + [H] (hydrogen atom),111.1
C-H,[CH]=Cc1cccc(P(C)(C)=O)c1 + [H] (hydrogen atom),111.0
C-H,C=[C]c1cccc(P(C)(C)=O)c1 + [H] (hydrogen atom),103.7
C-H,[CH2]P(C)(=O)c1cccc(C=C)c1 + [H] (hydrogen atom),103.1
C-P,C=Cc1c[c]ccc1 + C[P](C)=O,97.3
C-P,C=Cc1cccc([P](C)=O)c1 + [CH3] (methyl radical),85.4

**CC[Si](C)(CCCCC1CCCCN1)c1ccnnc1**

bond,radicals formed,bond dissociation enthalpy (kcal/mol)
C-H,CC[Si](C)(CCCCC1CCCCN1)c1[c]cnnc1 + [H] (hydrogen atom),109.0
C-H,CC[Si](C)(CCCCC1CCCCN1)c1c[c]nnc1 + [H] (hydrogen atom),108.2
C-H,CC[Si](C)(CCCCC1CCCCN1)c1[c]nncc1 + [H] (hydrogen atom),107.6
C-Si,CC[Si](C)CCCCC1CCCCN1 + [c]1ccnnc1,103.4
C-H,[CH2][Si](CC)(CCCCC1CCCCN1)c1ccnnc1 + [H] (hydrogen atom),101.4
C-H,CC[Si](C)(CCC[CH]C1CCCCN1)c1ccnnc1 + [H] (hydrogen atom),100.4
C-H,CC[Si](C)(CCCCC1[CH]CCCN1)c1ccnnc1 + [H] (hydrogen atom),100.3
C-H,CC[Si](C)(CCCCC1CC[CH]CN1)c1ccnnc1 + [H] (hydrogen atom),100.0
C-H,CC[Si](C)(CCCCC1C[CH]CCN1)c1ccnnc1 + [H] (hydrogen atom),99.6
C-H,[CH2]C[Si](C)(CCCCC1CCCCN1)c1ccnnc1 + [H] (hydrogen atom),98.6
C-H,CC[Si](C)([CH]CCCC1CCCCN1)c1ccnnc1 + [H] (hydrogen atom),97.2
C-H,C[CH][Si](C)(CCCCC1CCCCN1)c1ccnnc1 + [H] (hydrogen atom),96.7
C-H,CC[Si](C)(C[CH]CCC1CCCCN1)c1ccnnc1 + [H] (hydrogen atom),96.2
C-H,CC[Si](C)(CC[CH]CC1CCCCN1)c1ccnnc1 + [H] (hydrogen atom),96.0
N-H,CC[Si](C)(CCCCC1CCCC[N]1)c1ccnnc1 + [H] (hydrogen atom),93.9
C-H,CC[Si](C)(CCCCC1CCC[CH]N1)c1ccnnc1 + [H] (hydrogen atom),92.2
C-Si,CC[Si](CCCCC1CCCCN1)c1ccnnc1 + [CH3] (methyl radical),91.8
C-H,CC[Si](C)(CCCC[C]1CCCCN1)c1ccnnc1 + [H] (hydrogen atom),91.1
C-C,[CH2]CC[Si](C)(CC)c1ccnnc1 + [CH2]C1CCCCN1,90.1
C-Si,CC[Si](C)c1ccnnc1 + [CH2]CCCC1CCCCN1,89.7
C-Si,[CH2]C (ethyl radical) + C[Si](CCCCC1CCCCN1)c1ccnnc1,87.6
C-C,[CH2][Si](C)(CC)c1ccnnc1 + [CH2]CCC1CCCCN1,87.4
C-C,[CH2]C[Si](C)(CC)c1ccnnc1 + [CH2]CC1CCCCN1,86.5
C-C,[CH3] (methyl radical) + [CH2][Si](C)(CCCCC1CCCCN1)c1ccnnc1,86.2
C-C,[CH2]CCC[Si](C)(CC)c1ccnnc1 + [CH]1CCCCN1,83.7

**C=CC=NCC(=O)O**

bond,radicals formed,bond dissociation enthalpy (kcal/mol)
C-H,[CH]=CC=NCC(=O)O + [H] (hydrogen atom),112.5
C-H,C=[C]C=NCC(=O)O + [H] (hydrogen atom),111.9
O-H,C=CC=NCC([O])=O + [H] (hydrogen atom),111.1
C-O,C=CC=NC[C]=O + [OH] (hydroxyl radical),110.0
C-C,[CH]=C (vinyl radical) + [CH]=NCC(=O)O,106.2
C-H,C=C[C]=NCC(=O)O + [H] (hydrogen atom),100.0
C-H,C=CC=N[CH]C(=O)O + [H] (hydrogen atom),79.2
C-C,[CH2]N=CC=C + O=[C]O,74.3
C-N,C=CC=[N] + [CH2]C(=O)O,71.6